A distorted molecule, computed positions (Å), relaxed positions (Å), forces (kcal/mol/Å, ±0.2) and work on the way back, half of force times distance (kcal/mol). Atoms in the order of the SMILES, hydrogens last

## NC(=O)/C=C\C=C\c1ccccc1

atom	x (Å)	y (Å)	z (Å)	x0 (Å)	y0 (Å)	z0 (Å)	Fx (kcal/mol/Å)	Fy (kcal/mol/Å)	Fz (kcal/mol/Å)	work (kcal/mol)
N1	-0.596	-4.360	2.583	-0.592	-4.356	2.614	-3.7	-14.5	14.3	0.2
C2	-0.383	-3.168	1.935	-0.384	-3.199	1.920	-16.0	-26.3	-3.8	0.4
O3	0.507	-2.414	2.289	0.493	-2.415	2.242	-5.9	3.0	-4.7	0.2
C4	-1.317	-3.021	0.777	-1.294	-3.027	0.763	24.8	20.3	0.3	0.2
C5	-1.251	-1.956	-0.059	-1.319	-1.959	-0.057	-76.4	-30.3	-44.5	2.6
C6	-0.455	-0.808	0.009	-0.482	-0.783	0.010	6.4	58.0	-35.9	0.6
C7	-0.604	0.232	-0.933	-0.626	0.215	-0.884	10.3	-43.6	55.3	1.6
C8	0.121	1.475	-0.979	0.148	1.454	-0.932	70.5	-27.3	88.6	3.3
C9	1.251	1.854	-0.023	1.165	1.748	-0.014	-147.9	-227.7	2.1	18.4
C10	1.891	2.897	-0.035	1.874	2.935	-0.105	85.6	230.4	-49.2	5.4
C11	1.538	3.908	-1.044	1.585	3.855	-1.111	5.7	-19.7	-26.0	1.5
C12	0.600	3.547	-2.018	0.578	3.577	-2.026	13.5	47.9	9.1	0.5
C13	-0.112	2.346	-1.929	-0.133	2.386	-1.936	-11.7	45.3	-47.5	1.2
H14	-0.072	-4.528	3.425	-0.076	-4.484	3.465	2.3	3.2	-2.0	0.0
H15	-1.379	-4.998	2.441	-1.393	-4.932	2.443	10.5	18.2	-6.2	0.5
H16	-1.999	-3.825	0.539	-1.994	-3.831	0.574	0.0	-0.2	4.9	0.1
H17	-2.067	-1.987	-0.910	-2.048	-1.972	-0.860	40.6	3.6	34.5	1.3
H18	0.229	-0.805	0.837	0.254	-0.744	0.799	9.8	9.9	0.1	0.4
H19	-1.385	0.134	-1.667	-1.386	0.109	-1.654	-3.6	-4.5	-6.4	0.0
H20	1.488	1.145	0.761	1.402	1.045	0.772	-4.5	-8.8	-2.7	0.6
H21	2.669	3.177	0.644	2.656	3.146	0.611	5.9	-5.5	9.3	-0.1
H22	2.123	4.832	-1.199	2.142	4.780	-1.178	-11.4	-13.9	10.2	0.4
H23	0.332	4.276	-2.816	0.345	4.285	-2.810	8.2	-16.0	15.4	0.0
H24	-0.865	2.133	-2.646	-0.916	2.170	-2.650	-13.0	-1.6	-15.2	0.3

Sum of the work: 39.8 kcal/mol. Energy above the relaxed shape: 37.5 kcal/mol